**Computed reaction enthalpies from bond strengths (gas phase, 298.15 K, bond dissociation enthalpies in kJ/mol, machine-learned potential, ±2 kJ/mol)**

NCOCC1CC1 + Br → NCBr + OCC1CC1
Broken: C-O in NCOCC1CC1 348, Br-H in Br 365
Formed: C-Br in NCBr 285, O-H in OCC1CC1 439
ΔH = 713 - 724 = -11 kJ/mol

[N-]=[N+]=NC(=O)c1ccc(O)cc1 + F → Oc1ccc(F)cc1 + [N-]=[N+]=NC=O
Broken: C-C in [N-]=[N+]=NC(=O)c1ccc(O)cc1 446, F-H in F 570
Formed: C-F in Oc1ccc(F)cc1 528, C-H in [N-]=[N+]=NC=O 397
ΔH = 1016 - 925 = 91 kJ/mol